**Bond strengths of CC#CCOC(=O)OC (computed, isolated molecules, 298.15 K, ±0.5 kcal/mol)**

| bond | radicals formed | bond dissociation enthalpy (kcal/mol) |
| --- | --- | --- |
| C-O | [CH2]C#CC + COC([O])=O | 75.0 |
| C-H | CC#C[CH]OC(=O)OC + hydrogen atom, [H] | 87.5 |
| C-O | CC#CCOC([O])=O + methyl radical, [CH3] | 88.0 |
| C-H | [CH2]C#CCOC(=O)OC + hydrogen atom, [H] | 91.4 |
| C-H | [CH2]OC(=O)OCC#CC + hydrogen atom, [H] | 99.9 |
| C-O | CC#CC[O] + CO[C]=O | 102.0 |
| C-O | CC#CCO[C]=O + methoxy radical, C[O] | 102.2 |
| C-C | [C]#CC + [CH2]OC(=O)OC | 121.2 |
| C-C | methyl radical, [CH3] + [C]#CCOC(=O)OC | 126.5 |